Reaction enthalpies from bond strengths (calculated, isolated molecules, 298.15 K, bond dissociation enthalpies in kcal/mol, ±0.6 kcal/mol)

CC(C)(C)c1cccc(CN)n1 + O → CC(C)(C)c1cccc(O)n1 + CN: ΔH 3.2 kcal/mol
  broken: C-C in CC(C)(C)c1cccc(CN)n1 91.6, O-H in O 118.6
  formed: C-O in CC(C)(C)c1cccc(O)n1 114.3, C-H in CN 92.7

CC(C)(C)c1cccc(Cc2ccccc2)n1 + C → CC(C)(C)C + c1ccc(Cc2ccccn2)cc1: ΔH 6.1 kcal/mol
  broken: C-C in CC(C)(C)c1cccc(Cc2ccccc2)n1 96.1, C-H in C 104.7
  formed: C-C in CC(C)(C)C 87.6, C-H in c1ccc(Cc2ccccn2)cc1 107.1